# Geometry (computed, isolated molecules, Å, at the energy minimum)

## CC(C)(C)[C@H]1C[C@@H](NN)[C@H]2S[C@H](OC(F)(F)F)CC[C@H]21, C13H23F3N2OS

Rotational constants (GHz): 0.654, 0.167, 0.154

43
CC(C)(C)[C@H]1C[C@@H](NN)[C@H]2S[C@H](OC(F)(F)F)CC[C@H]21 C13H23F3N2OS
C 1.4840 -1.1321 -0.2393
C 0.7585 1.0681 -0.9722
F -2.7438 1.3823 -4.1907
H 0.7229 -1.9049 -0.1134
H -1.1985 -0.6628 0.1565
H 0.3134 -1.9864 -2.2192
H 0.0716 0.7430 3.2530
H 1.6705 1.6691 -0.9434
H 1.1838 -0.0305 4.3800
H 2.8063 -1.7445 3.6471
C 1.3869 -0.7471 2.3485
H 2.4490 -1.6304 -0.3120
H 0.0663 0.3315 -3.7233
N 0.2114 -0.6743 -3.6786
C 0.3161 0.8489 0.4826
C -1.9321 1.3242 -1.5622
O -2.9359 2.1900 -2.1207
N 0.0835 -0.9989 -2.2514
C -2.1427 1.2461 -0.0708
H -0.6285 -1.0561 -4.1047
H 2.0300 -0.2294 -2.1662
H 0.3887 1.7923 1.0282
H 0.4089 -2.2325 3.5592
F -4.2704 0.5929 -2.9095
S -0.3399 2.0921 -1.9792
H -1.9885 0.3361 -2.0149
F -4.4174 2.6198 -3.6257
C 2.7828 -1.3012 2.6506
C 1.4161 -0.1380 0.9301
C 0.3883 -1.8938 2.5222
C 1.1565 -0.3277 -1.5133
H -2.0933 2.2563 0.3402
H 3.5329 -0.5099 2.6151
C -3.5739 1.7028 -3.1910
H 3.0680 -2.0737 1.9359
C -1.1186 0.3326 0.5973
H -1.3844 0.2416 1.6497
H 0.6508 -2.7477 1.8976
C 1.0838 0.3546 3.3644
H -0.6334 -1.6047 2.2892
H 2.3395 0.4542 0.8993
H -3.1491 0.8605 0.1037
H 1.7800 1.1878 3.2512

## CSC1(SC)Cc2nc[nH]c2S1, C7H10N2S3

Rotational constants (GHz): 1.199, 0.458, 0.438

22
CSC1(SC)Cc2nc[nH]c2S1 C7H10N2S3
C -0.2997 -1.9855 0.6016
H 2.2453 0.8869 -2.9885
N -0.7358 -3.2800 0.5765
S 0.3776 0.6468 -1.5944
C -1.1523 0.2596 0.5819
H -2.7159 -4.0961 0.4726
H -1.7668 0.8222 -0.1220
H -0.1798 -4.1146 0.5870
S 1.2351 1.6755 1.1528
H 2.6211 -0.2094 -1.6420
S 1.2333 -1.1690 0.6775
C 0.4630 3.1672 0.5045
H 2.5951 1.5538 -1.3761
N -2.5454 -1.9731 0.4804
C 2.1412 0.7273 -1.9178
H 0.6474 3.2695 -0.5615
C -2.1056 -3.2110 0.5051
H -0.6078 3.1668 0.6968
H -1.3112 0.6664 1.5823
C 0.3503 0.4078 0.2035
H 0.9207 3.9955 1.0408
C -1.4100 -1.2066 0.5390

## C#C[C@H]1CCC[C@H]1C(F)(F)F, C8H9F3

Rotational constants (GHz): 1.612, 0.954, 0.774

20
C#C[C@H]1CCC[C@H]1C(F)(F)F C8H9F3
H 1.8718 0.0387 0.3744
C 0.1917 -0.9382 -0.4844
H -1.2149 1.4553 -1.4074
H -0.2904 -0.4316 -2.5639
C -1.2060 -1.2869 -0.2253
H -0.7304 1.5109 0.8424
F 1.4203 0.3790 2.7928
C 0.7977 0.0084 0.5677
H 0.7752 -1.8536 -0.5734
F 1.1255 -1.6695 2.1828
H 1.3490 -0.0297 -2.0474
H -3.3845 -1.8089 0.1189
H 0.8601 2.1844 0.5226
C -2.3673 -1.5592 -0.0533
C -0.1446 1.3357 -1.2533
C 0.6774 -0.4181 2.0067
C 0.3035 -0.0521 -1.7361
C 0.1790 1.3788 0.2596
F -0.5685 -0.3737 2.4789
H 0.3554 2.1305 -1.8024

## C[Si](C)(C)COCc1ccccc1, C11H18OSi

Rotational constants (GHz): 1.365, 0.330, 0.313

31
C[Si](C)(C)COCc1ccccc1 C11H18OSi
H -0.1079 3.9695 -2.0625
H -0.1738 0.7068 0.6034
C -1.9198 1.3407 -2.9452
H -2.0395 0.2865 -3.1961
H 1.3528 1.4396 -3.2891
H -1.9001 0.9206 0.3157
H -1.5122 -2.6226 0.2036
C 1.0097 -1.8008 3.6597
C 1.2223 -1.8866 0.8900
H 1.2982 -1.9054 -0.1892
H 0.9224 -1.7606 4.7364
H 3.3297 -2.1044 1.2120
C -0.0336 -1.7369 1.4790
H -1.0991 -1.5591 3.3293
H 0.3808 3.4853 -0.4407
C 2.3608 -1.9909 1.6783
H 0.9776 -0.1465 -2.6097
C -0.9647 0.5746 -0.1468
Si -0.5505 1.5603 -1.6991
H -1.3248 3.7458 -0.8089
H -1.7123 1.8883 -3.8656
H 1.8683 1.0361 -1.6505
H 3.1433 -2.0326 3.6797
C 2.2569 -1.9509 3.0666
C -0.3865 3.3550 -1.2051
C -0.1291 -1.6891 2.8660
C -1.2641 -1.6421 0.6112
C 1.0633 0.9155 -2.3771
H -2.1134 -1.2969 1.2124
O -1.0839 -0.7995 -0.5089
H -2.8705 1.7005 -2.5489